**Computed reaction thermochemistry (isolated molecules, 298.15 K, ±3 kJ/mol)**

reaction: type, reaction enthalpy (kJ/mol), Gibbs energy of reaction (kJ/mol), log10 K
- N (ammonia) + O=C(O)CS(=O)(=O)NCF ⇌ NC(=O)CS(=O)(=O)NCF + O (water): reverse of the hydrolysis of the C(=O)-N bond, -11, -12, 2.1
- CC(C)S(C)(=O)=O + CS (methanethiol) ⇌ CC(CS)S(C)(=O)=O + C (methane): reverse of the exchange of groups with methane, -11, -2, 0.4
- SC1(Cl)CO1 + Cl (hydrogen chloride) ⇌ SC1CO1 (mercaptooxirane) + ClCl (chlorine): reverse of the chlorination of a saturated carbon, 121, 118, -20.7
- C=C (ethylene) + Cc1cnccc1-c1ccccc1 ⇌ C=Cc1cnccc1-c1ccccc1 + C (methane): reverse of the exchange of groups with methane, -30, -23, 4.1